## Computed vibrations (isolated molecules, harmonic)

### CC[C@@H]1[C@@H]2[C@H](CC[C@@H]1C)CC[C@H]2NC, C13H25N

Frequencies (harmonic, cm-1): 30, 53, 84, 99, 129, 175, 188, 210, 230, 241, 257, 264, 286, 319, 339, 372, 393, 429, 491, 507, 564, 599, 652, 683, 748, 776, 802, 808, 832, 883, 910, 930, 948, 952, 966, 990, 1019, 1021, 1042, 1054, 1066, 1069, 1078, 1086, 1113, 1127, 1140, 1161, 1170, 1180, 1191, 1200, 1232, 1246, 1263, 1281, 1291, 1304, 1316, 1320, 1334, 1341, 1344, 1349, 1355, 1374, 1384, 1385, 1403, 1409, 1410, 1417, 1421, 1458, 1489, 1490, 1494, 1495, 1500, 1502, 1504, 1507, 1508, 1515, 1517, 1526, 2976, 2999, 3005, 3010, 3013, 3018, 3027, 3032, 3035, 3037, 3042, 3044, 3052, 3061, 3068, 3068, 3079, 3080, 3099, 3101, 3106, 3107, 3116, 3116, 3500
Zero-point energy: 959.0 kJ/mol
Entropy at 298.15 K (vibrations below 60 cm^-1 counted as 60): 501.1 J/(mol K)
Rotational constants (GHz): 0.817, 0.534, 0.467

### CC[C@@H]1[C@H]2[C@@H](CC[C@@H]1C)CC[C@H]2NC, C13H25N

Frequencies (harmonic, cm-1): 84, 99, 123, 132, 165, 185, 215, 220, 233, 256, 275, 285, 303, 318, 328, 347, 419, 452, 458, 506, 558, 604, 632, 728, 766, 774, 790, 817, 843, 877, 890, 922, 940, 954, 974, 993, 1004, 1017, 1036, 1054, 1060, 1079, 1081, 1114, 1124, 1130, 1141, 1147, 1178, 1198, 1199, 1223, 1226, 1249, 1270, 1274, 1293, 1301, 1312, 1327, 1328, 1339, 1349, 1359, 1368, 1382, 1385, 1396, 1403, 1405, 1407, 1411, 1420, 1460, 1482, 1485, 1489, 1498, 1500, 1501, 1503, 1508, 1511, 1517, 1518, 1525, 2915, 2964, 2984, 2998, 3006, 3018, 3024, 3026, 3029, 3034, 3044, 3049, 3058, 3059, 3071, 3075, 3087, 3101, 3105, 3106, 3107, 3115, 3121, 3157, 3520
Zero-point energy: 961.3 kJ/mol
Entropy at 298.15 K (vibrations below 60 cm^-1 counted as 60): 482.2 J/(mol K)
Rotational constants (GHz): 0.847, 0.640, 0.471

### CC[C@@H]1[C@H]2[C@@H](CC[C@@H]2NC)CC[C@@H]1C, C13H25N

Frequencies (harmonic, cm-1): 36, 42, 78, 105, 124, 148, 200, 228, 238, 240, 261, 273, 282, 317, 337, 380, 390, 435, 459, 500, 557, 576, 606, 682, 764, 772, 794, 803, 864, 875, 898, 921, 949, 964, 989, 1005, 1016, 1029, 1034, 1067, 1069, 1082, 1089, 1101, 1118, 1129, 1148, 1158, 1170, 1192, 1209, 1219, 1231, 1248, 1264, 1278, 1292, 1307, 1309, 1316, 1319, 1331, 1340, 1342, 1352, 1368, 1384, 1397, 1402, 1409, 1411, 1413, 1426, 1458, 1488, 1490, 1492, 1496, 1498, 1502, 1502, 1509, 1513, 1513, 1518, 1527, 2942, 2981, 2992, 2994, 3010, 3018, 3024, 3025, 3028, 3032, 3033, 3045, 3046, 3060, 3067, 3071, 3074, 3085, 3101, 3104, 3105, 3109, 3112, 3119, 3499
Zero-point energy: 958.5 kJ/mol
Entropy at 298.15 K (vibrations below 60 cm^-1 counted as 60): 502.2 J/(mol K)
Rotational constants (GHz): 0.888, 0.550, 0.391

### CC[C@@H]1[C@H](C)CCCC[C@H]1S(C)(=O)=O, C11H22O2S

Frequencies (harmonic, cm-1): 49, 50, 93, 126, 130, 170, 187, 208, 212, 233, 241, 256, 271, 305, 325, 326, 347, 376, 409, 418, 482, 505, 532, 573, 586, 745, 749, 785, 816, 828, 859, 872, 919, 930, 966, 968, 978, 998, 1016, 1031, 1059, 1067, 1097, 1098, 1122, 1131, 1166, 1175, 1184, 1209, 1243, 1251, 1285, 1289, 1307, 1322, 1344, 1349, 1356, 1361, 1363, 1380, 1389, 1395, 1404, 1409, 1419, 1426, 1432, 1461, 1468, 1486, 1491, 1498, 1503, 1505, 1508, 1508, 1510, 1514, 3016, 3022, 3028, 3030, 3030, 3034, 3039, 3041, 3041, 3049, 3062, 3062, 3071, 3075, 3081, 3088, 3103, 3114, 3114, 3120, 3163, 3181
Zero-point energy: 848.8 kJ/mol
Entropy at 298.15 K (vibrations below 60 cm^-1 counted as 60): 512.4 J/(mol K)
Rotational constants (GHz): 0.794, 0.494, 0.429

### CC[C@@H]1[C@@H](C)CCCO[C@@H]1S(=O)(=O)c1ccco1, C13H20O4S

Frequencies (harmonic, cm-1): 25, 42, 46, 53, 84, 110, 152, 157, 165, 189, 208, 249, 257, 262, 276, 288, 340, 350, 362, 364, 383, 432, 447, 494, 518, 565, 604, 617, 670, 694, 745, 766, 798, 842, 850, 853, 880, 897, 900, 908, 933, 958, 976, 980, 1008, 1024, 1042, 1061, 1078, 1092, 1096, 1109, 1132, 1151, 1166, 1183, 1194, 1205, 1224, 1234, 1256, 1261, 1281, 1291, 1312, 1322, 1335, 1363, 1373, 1379, 1389, 1390, 1401, 1409, 1410, 1417, 1419, 1424, 1481, 1497, 1498, 1503, 1506, 1509, 1510, 1510, 1514, 1605, 2989, 3004, 3014, 3023, 3027, 3029, 3034, 3034, 3057, 3066, 3084, 3096, 3097, 3110, 3112, 3116, 3120, 3265, 3282, 3292
Zero-point energy: 844.0 kJ/mol
Entropy at 298.15 K (vibrations below 60 cm^-1 counted as 60): 566.0 J/(mol K)
Rotational constants (GHz): 0.633, 0.286, 0.251

### CC[C@@H]1[C@H](C)CCCO[C@@H]1S(=O)(=O)c1ccco1, C13H20O4S

Frequencies (harmonic, cm-1): 25, 42, 44, 61, 84, 122, 142, 156, 167, 216, 218, 244, 246, 258, 281, 282, 313, 328, 339, 350, 375, 425, 434, 529, 550, 585, 604, 618, 669, 702, 752, 766, 797, 837, 850, 855, 873, 895, 897, 900, 932, 934, 972, 983, 1013, 1024, 1041, 1057, 1081, 1092, 1098, 1115, 1134, 1149, 1160, 1179, 1191, 1196, 1224, 1227, 1255, 1267, 1273, 1292, 1309, 1313, 1342, 1359, 1363, 1375, 1389, 1395, 1402, 1410, 1410, 1415, 1417, 1419, 1486, 1496, 1501, 1504, 1509, 1510, 1514, 1517, 1521, 1605, 2994, 3008, 3024, 3031, 3031, 3034, 3036, 3037, 3055, 3074, 3076, 3104, 3109, 3109, 3113, 3115, 3127, 3265, 3282, 3292
Zero-point energy: 844.1 kJ/mol
Entropy at 298.15 K (vibrations below 60 cm^-1 counted as 60): 565.8 J/(mol K)
Rotational constants (GHz): 0.662, 0.293, 0.238